Calculated conformers (isolated molecules, atoms numbered as in the SMILES, hydrogens last, ±0.004 eV)

CCOC[C@@H]1CNC[C@@H]1[C@](N)(c1ccc[nH]1)[C@H](C=O)OC(F)(F)F

| conformer | shape | energy above the lowest (eV) |
| --- | --- | --- |
| 1 | C1-C2-O3-C4 -179°; C2-O3-C4-C5 -178°; O3-C4-C5-C6 58°; C8-C9-C10-N11 -51°; C9-C10-N11-H39 -145°; hydrogen bond N11-H···O3 2.00 Å; hydrogen bond N16-H···O20 2.16 Å | 0.000 |
| 2 | C1-C2-O3-C4 179°; C2-O3-C4-C5 -177°; O3-C4-C5-C6 -60°; C8-C9-C10-N11 -60°; C9-C10-N11-H39 161°; hydrogen bond N11-H···O19 2.15 Å | 0.030 |
| 3 | C1-C2-O3-C4 72°; C2-O3-C4-C5 165°; O3-C4-C5-C6 -169°; C8-C9-C10-N11 -58°; C9-C10-N11-H39 164°; hydrogen bond N11-H···O19 2.17 Å; hydrogen bond N11-H···O3 1.96 Å | 0.093 |
| 4 | C1-C2-O3-C4 178°; C2-O3-C4-C5 -179°; O3-C4-C5-C6 -71°; C8-C9-C10-N11 -53°; C9-C10-N11-H39 -65° | 0.135 |
| 5 | C1-C2-O3-C4 -179°; C2-O3-C4-C5 173°; O3-C4-C5-C6 55°; C8-C9-C10-N11 -62°; C9-C10-N11-H39 172°; hydrogen bond N7-H···O3 2.29 Å; hydrogen bond N16-H···O20 2.21 Å | 0.140 |

CCOCCC(=O)N1CO[C@@H]2CN[C@@](C)(C(F)(F)F)[C@]21[N+](=O)[O-]

| conformer | shape | energy above the lowest (eV) |
| --- | --- | --- |
| 1 | C1-C2-O3-C4 70°; C2-O3-C4-C5 152°; O3-C4-C5-C6 -70°; C4-C5-C6-O7 -71°; C5-C6-N8-C9 -26° | 0.000 |
| 2 | C1-C2-O3-C4 179°; C2-O3-C4-C5 -168°; O3-C4-C5-C6 69°; C4-C5-C6-O7 36°; C5-C6-N8-C9 -22° | 0.000 |
| 3 | C1-C2-O3-C4 83°; C2-O3-C4-C5 -159°; O3-C4-C5-C6 71°; C4-C5-C6-O7 35°; C5-C6-N8-C9 -22° | 0.034 |
| 4 | C1-C2-O3-C4 -178°; C2-O3-C4-C5 -173°; O3-C4-C5-C6 96°; C4-C5-C6-O7 79°; C5-C6-N8-C9 170° | 0.069 |
| 5 | C1-C2-O3-C4 176°; C2-O3-C4-C5 79°; O3-C4-C5-C6 177°; C4-C5-C6-O7 18°; C5-C6-N8-C9 -22° | 0.079 |

CCOCCC(=O)N1CO[C@@H]2CN[C@](C)(C(F)(F)F)[C@]21[N+](=O)[O-]

| conformer | shape | energy above the lowest (eV) |
| --- | --- | --- |
| 1 | C1-C2-O3-C4 179°; C2-O3-C4-C5 -175°; O3-C4-C5-C6 64°; C4-C5-C6-O7 79°; C5-C6-N8-C9 -9° | 0.000 |
| 2 | C1-C2-O3-C4 -72°; C2-O3-C4-C5 -168°; O3-C4-C5-C6 64°; C4-C5-C6-O7 76°; C5-C6-N8-C9 -9° | 0.059 |
| 3 | C1-C2-O3-C4 -180°; C2-O3-C4-C5 -179°; O3-C4-C5-C6 179°; C4-C5-C6-O7 11°; C5-C6-N8-C9 -15° | 0.077 |
| 4 | C1-C2-O3-C4 84°; C2-O3-C4-C5 -158°; O3-C4-C5-C6 68°; C4-C5-C6-O7 42°; C5-C6-N8-C9 -17° | 0.083 |
| 5 | C1-C2-O3-C4 -69°; C2-O3-C4-C5 -157°; O3-C4-C5-C6 67°; C4-C5-C6-O7 39°; C5-C6-N8-C9 -16° | 0.096 |